## Conformers (calculated, gas phase, atoms numbered as in the SMILES, hydrogens last, from a machine-learned potential, ±0.1 kcal/mol)

### O[C@H]1CCN(c2ccccc2)C1

conformer	shape	energy above the lowest (kcal/mol)
1	H13-O1-C2-C3 -70°; C4-N5-C6-C7 -157°	0.00
2	H13-O1-C2-C3 61°; C4-N5-C6-C7 -9°	0.54
3	H13-O1-C2-C3 72°; C4-N5-C6-C7 -174°	1.39
4	H13-O1-C2-C3 -58°; C4-N5-C6-C7 -175°	1.42

### O[C@H]1CCNC1

conformer	shape	energy above the lowest (kcal/mol)
1	H7-O1-C2-C3 -67°	0.00
2	H7-O1-C2-C3 -178°	0.76
3	H7-O1-C2-C3 69°	1.73
4	H7-O1-C2-C3 -48°	2.35
5	H7-O1-C2-C3 58°	2.89

### OC[C@H]1CCN(Br)C1

conformer	shape	energy above the lowest (kcal/mol)
1	H9-O1-C2-C3 -33°; O1-C2-C3-C4 -51°	0.00
2	H9-O1-C2-C3 174°; O1-C2-C3-C4 176°	1.21
3	H9-O1-C2-C3 -176°; O1-C2-C3-C4 61°	1.62
4	H9-O1-C2-C3 177°; O1-C2-C3-C4 -56°	1.65
5	H9-O1-C2-C3 76°; O1-C2-C3-C4 176°	1.79